Calculated bond dissociation enthalpy by substituent (isolated molecules, 298.15 K, machine-learned potential, ±2 kJ/mol)

substituent,molecule,product,bond dissociation enthalpy (kJ/mol)
H,CNC(=O)Cc1ccc(OC)cc1,CN[C]=O + [CH2]c1ccc(OC)cc1,319
cyclopropyl,COc1ccc(CC(=O)NCC2CC2)cc1,[CH2]c1ccc(OC)cc1 + O=[C]NCC1CC1,319
acetyl,COc1ccc(CC(=O)NCC(C)=O)cc1,[CH2]c1ccc(OC)cc1 + CC(=O)CN[C]=O,321
oxiranyl,COc1ccc(CC(=O)NCC2CO2)cc1,[CH2]c1ccc(OC)cc1 + O=[C]NCC1CO1,321
acetamido,COc1ccc(CC(=O)NCNC(C)=O)cc1,[CH2]c1ccc(OC)cc1 + CC(=O)NCN[C]=O,324
dihydroxyboryl,COc1ccc(CC(=O)NCB(O)O)cc1,[CH2]c1ccc(OC)cc1 + O=[C]NCB(O)O,330

substituent,molecule,product,bond dissociation enthalpy (kJ/mol)
methylsulfonyl,CC(C=[N+]=[N-])CCS(C)(=O)=O,CC([CH]CS(C)(=O)=O)C=[N+]=[N-] + [H],413
tert-butyl,CC(C=[N+]=[N-])CCC(C)(C)C,CC([CH]CC(C)(C)C)C=[N+]=[N-] + [H],413
chloro,CC(C=[N+]=[N-])CCCl,CC([CH]CCl)C=[N+]=[N-] + [H],413
H,CCC(C)C=[N+]=[N-],C[CH]C(C)C=[N+]=[N-] + [H],416
methoxy,COCCC(C)C=[N+]=[N-],COC[CH]C(C)C=[N+]=[N-] + [H],416
trifluoromethyl,CC(C=[N+]=[N-])CCC(F)(F)F,CC([CH]CC(F)(F)F)C=[N+]=[N-] + [H],418
nitro,CC(C=[N+]=[N-])CC[N+](=O)[O-],CC([CH]C[N+](=O)[O-])C=[N+]=[N-] + [H],420
fluoro,CC(C=[N+]=[N-])CCF,CC([CH]CF)C=[N+]=[N-] + [H],420